## Tautomeric equilibria, computed (gas phase, 298.15 K, ±1.7 kJ/mol)

tautomer A              tautomer B              ΔH (A to B) (kJ/mol)  ΔG (A to B) (kJ/mol)
CN(C)C=C(O)C=[N+]=[N-]  CN(C)CC(=O)C=[N+]=[N-]  -53                   -52
COC=C(O)C=[N+]=[N-]     COCC(=O)C=[N+]=[N-]     -54                   -51
N#CCC=C(O)C=[N+]=[N-]   N#CCCC(=O)C=[N+]=[N-]   -68                   -69